Computed conformers (gas phase, atoms numbered as in the SMILES, hydrogens last, machine-learned potential, ±0.1 kcal/mol):

CS(=O)(=O)CC(=O)C(=O)CC(N)=O:

conformer: shape | relative energy (kcal/mol)
1: C1-S2-C5-C6 63°; S2-C5-C6-O7 -105°; C5-C6-C8-O9 39°; C6-C8-C10-C11 71°; C8-C10-C11-N12 97° | 0.00
2: C1-S2-C5-C6 -68°; S2-C5-C6-O7 88°; C5-C6-C8-O9 -13°; C6-C8-C10-C11 -70°; C8-C10-C11-N12 -16°; hydrogen bond N12-H···O4 2.05 Å | 0.64
3: C1-S2-C5-C6 -75°; S2-C5-C6-O7 94°; C5-C6-C8-O9 -33°; C6-C8-C10-C11 159°; C8-C10-C11-N12 28°; hydrogen bond N12-H···O9 2.02 Å | 0.92
4: C1-S2-C5-C6 -74°; S2-C5-C6-O7 74°; C5-C6-C8-O9 5°; C6-C8-C10-C11 65°; C8-C10-C11-N12 -165° | 1.78
5: C1-S2-C5-C6 -73°; S2-C5-C6-O7 73°; C5-C6-C8-O9 8°; C6-C8-C10-C11 66°; C8-C10-C11-N12 -170° | 1.78

CS(=O)(=O)CC(=O)C(=O)CC=O:

1: C1-S2-C5-C6 75°; S2-C5-C6-O7 -80°; C5-C6-C8-O9 7°; C6-C8-C10-C11 -72°; C8-C10-C11-O12 -9° | 0.00
2: C1-S2-C5-C6 -65°; S2-C5-C6-O7 107°; C5-C6-C8-O9 -29°; C6-C8-C10-C11 -58°; C8-C10-C11-O12 14° | 0.18
3: C1-S2-C5-C6 110°; S2-C5-C6-O7 107°; C5-C6-C8-O9 -6°; C6-C8-C10-C11 73°; C8-C10-C11-O12 11° | 0.36
4: C1-S2-C5-C6 76°; S2-C5-C6-O7 -91°; C5-C6-C8-O9 31°; C6-C8-C10-C11 179°; C8-C10-C11-O12 131° | 0.57

CS(=O)(=O)CC(=O)C(=O)CCN:

1: C1-S2-C5-C6 83°; S2-C5-C6-O7 103°; C5-C6-C8-O9 -26°; C6-C8-C10-C11 -64°; C8-C10-C11-N12 -57° | 0.00
2: C1-S2-C5-C6 -57°; S2-C5-C6-O7 95°; C5-C6-C8-O9 -23°; C6-C8-C10-C11 -99°; C8-C10-C11-N12 61°; hydrogen bond N12-H···O4 2.11 Å | 0.27
3: C1-S2-C5-C6 108°; S2-C5-C6-O7 117°; C5-C6-C8-O9 -25°; C6-C8-C10-C11 177°; C8-C10-C11-N12 -66° | 0.86
4: C1-S2-C5-C6 -109°; S2-C5-C6-O7 -108°; C5-C6-C8-O9 8°; C6-C8-C10-C11 -101°; C8-C10-C11-N12 52° | 1.22
5: C1-S2-C5-C6 95°; S2-C5-C6-O7 113°; C5-C6-C8-O9 -40°; C6-C8-C10-C11 -146°; C8-C10-C11-N12 59° | 1.33

CS(=O)(=O)CC(=O)C(=O)CO:

1: C1-S2-C5-C6 -75°; S2-C5-C6-O7 90°; C5-C6-C8-O9 -26°; C6-C8-C10-O11 176°; C8-C10-O11-H19 9°; hydrogen bond O11-H···O9 2.11 Å | 0.00
2: C1-S2-C5-C6 -109°; S2-C5-C6-O7 -115°; C5-C6-C8-O9 23°; C6-C8-C10-O11 -175°; C8-C10-O11-H19 -7°; hydrogen bond O11-H···O9 2.11 Å | 0.73